Conformers of ClC[P@H]C1CCC1 (calculated, gas phase, atoms numbered as in the SMILES, hydrogens last, ±0.4 kJ/mol):

conformer	shape	energy above the lowest (kJ/mol)
1	Cl1-C2-P3-C4 52°; C2-P3-C4-C5 77°	0.00
2	Cl1-C2-P3-C4 53°; C2-P3-C4-C5 -175°	1.77
3	Cl1-C2-P3-C4 168°; C2-P3-C4-C5 -55°	5.88
4	Cl1-C2-P3-C4 72°; C2-P3-C4-C5 -32°	7.87
5	Cl1-C2-P3-C4 168°; C2-P3-C4-C5 -46°	10.74